Computed enthalpies of homolysis (gas phase, 298.15 K, from a machine-learned potential, ±0.5 kcal/mol)

C=CC(OC(C)=O)c1ccncc1

bond: radicals formed, enthalpy of homolysis (kcal/mol)
C-O: C=C[CH]c1ccncc1 + CC([O])=O, 66.7
C-H: C=C[C](OC(C)=O)c1ccncc1 + [H], 82.4
C-C: C=C[CH]OC(C)=O + [c]1ccncc1, 85.7
C-C: [CH]=C + CC(=O)O[CH]c1ccncc1, 87.0
C-C: C=CC(O[C]=O)c1ccncc1 + [CH3], 94.5
C-H: [CH2]C(=O)OC(C=C)c1ccncc1 + [H], 98.6
C-O: C=CC([O])c1ccncc1 + C[C]=O, 100.5
C-H: C=CC(OC(C)=O)c1c[c]ncc1 + [H], 107.4
C-H: C=[C]C(OC(C)=O)c1ccncc1 + [H], 109.5
C-H: [CH]=CC(OC(C)=O)c1ccncc1 + [H], 112.1
C-H: C=CC(OC(C)=O)c1[c]cncc1 + [H], 113.8

C=CC(OC)OC(=O)CC(C)=O

C-O: C=C[CH]OC(=O)CC(C)=O + C[O], 75.6
C-O: C=C[CH]OC + CC(=O)CC([O])=O, 77.1
C-C: [CH2]C(=O)OC(C=C)OC + C[C]=O, 78.6
C-O: C=CC([O])OC(=O)CC(C)=O + [CH3], 84.6
C-C: C=CC(OC)OC(=O)C[C]=O + [CH3], 85.1
C-C: C=CC(OC)O[C]=O + [CH2]C(C)=O, 85.4
C-H: C=C[C](OC)OC(=O)CC(C)=O + [H], 87.0
C-H: C=CC(OC)OC(=O)[CH]C(C)=O + [H], 95.4
C-H: [CH2]C(=O)CC(=O)OC(C=C)OC + [H], 96.6
C-H: [CH2]OC(C=C)OC(=O)CC(C)=O + [H], 97.7
C-O: C=CC([O])OC + CC(=O)C[C]=O, 98.3
C-C: [CH]=C + CO[CH]OC(=O)CC(C)=O, 100.9
C-H: C=[C]C(OC)OC(=O)CC(C)=O + [H], 111.1
C-H: [CH]=CC(OC)OC(=O)CC(C)=O + [H], 112.6

C=CC(OC)OC(=O)CC1CO1

C-O: C=C[CH]OC(=O)CC1CO1 + C[O], 75.0
C-O: C=C[CH]OC + [O]C(=O)CC1CO1, 76.6
C-O: C=CC([O])OC(=O)CC1CO1 + [CH3], 84.1
C-H: C=C[C](OC)OC(=O)CC1CO1 + [H], 87.4
C-C: C=CC(OC)O[C]=O + [CH2]C1CO1, 89.6
C-C: [CH2]C(=O)OC(C=C)OC + [CH]1CO1, 92.0
C-H: C=CC(OC)OC(=O)[CH]C1CO1 + [H], 93.3
C-H: [CH2]OC(C=C)OC(=O)CC1CO1 + [H], 98.2
C-O: C=CC([O])OC + O=[C]CC1CO1, 98.5
C-C: [CH]=C + CO[CH]OC(=O)CC1CO1, 100.5
C-H: C=CC(OC)OC(=O)C[C]1CO1 + [H], 102.4
C-H: C=CC(OC)OC(=O)CC1[CH]O1 + [H], 103.7
C-H: C=[C]C(OC)OC(=O)CC1CO1 + [H], 111.3
C-H: [CH]=CC(OC)OC(=O)CC1CO1 + [H], 111.9